Calculated electron affinities of radicals (gas phase, 298.15 K, machine-learned potential, ±2 kJ/mol)

radical                      anion                         electron affinity (kJ/mol)
CC(=O)C(=O)C[CH]C(=O)N(C)C   CC(=O)C(=O)C[CH-]C(=O)N(C)C   193.6
[CH2]C(=O)C(=O)CCC(=O)N(C)C  [CH2-]C(=O)C(=O)CCC(=O)N(C)C  233.1
CC(=O)C(=O)[CH]CC(=O)N(C)C   CC(=O)C(=O)[CH-]CC(=O)N(C)C   258.6